Enthalpies of homolysis, computed (gas phase, 298.15 K, from a machine-learned potential, ±0.5 kcal/mol):

O=CCC(=O)C=CCF

bond,radicals formed,enthalpy of homolysis (kcal/mol)
C-H,O=CCC(=O)[C]=CCF + [H],110.6
C-H,O=CCC(=O)C=[C]CF + [H],110.1
C-C,[CH]=CC(=O)CC=O + [CH2]F,102.5
C-C,O=[C]CC=O + [CH]=CCF,97.6
C-F,[CH2]C=CC(=O)CC=O + [F],94.1
C-H,O=[C]CC(=O)C=CCF + [H],89.7
C-H,O=C[CH]C(=O)C=CCF + [H],89.3
C-H,O=CCC(=O)C=C[CH]F + [H],81.5
C-C,[CH]=O + [CH2]C(=O)C=CCF,75.6
C-C,[CH2]C=O + O=[C]C=CCF,75.3

CC(C)(C)C=CC(=O)O

bond,radicals formed,enthalpy of homolysis (kcal/mol)
C-H,CC(C)(C)C=[C]C(=O)O + [H],112.5
C-H,CC(C)(C)[C]=CC(=O)O + [H],109.6
O-H,CC(C)(C)C=CC([O])=O + [H],109.3
C-O,CC(C)(C)C=C[C]=O + [OH],108.6
C-C,[CH]=CC(C)(C)C + O=[C]O,105.4
C-H,[CH2]C(C)(C)C=CC(=O)O + [H],102.4
C-C,C[C](C)C + [CH]=CC(=O)O,100.5
C-C,[CH3] + C[C](C)C=CC(=O)O,70.3

O=C(O)C=CBr

bond,radicals formed,enthalpy of homolysis (kcal/mol)
C-H,O=C(O)[C]=CBr + [H],113.2
O-H,[O]C(=O)C=CBr + [H],110.6
C-H,O=C(O)C=[C]Br + [H],109.5
C-O,O=[C]C=CBr + [OH],108.9
C-C,O=[C]O + [CH]=CBr,102.6
C-Br,[CH]=CC(=O)O + [Br],80.6

O=C(O)C=CC(=O)O

bond,radicals formed,enthalpy of homolysis (kcal/mol)
C-H,O=C(O)[C]=CC(=O)O + [H],113.7
O-H,[O]C(=O)C=CC(=O)O + [H],110.7
C-C,O=[C]O + [CH]=CC(=O)O,103.7
C-O,O=[C]C=CC(=O)O + [OH],98.4